# Reaction energies (computed, isolated molecules, 298.15 K, ±0.6 kcal/mol)

{"reaction": "N#Cc1cc(C=O)[nH]n1 + hydroxylamine (NO) ⇌ N#Cc1cc(C=NO)[nH]n1 + water (O)", "type": "oxime formation", "delta_h_kcal_per_mol": -15.1, "gibbs_energy_of_reaction_kcal_per_mol": -13.4}
{"reaction": "N#Cc1cc(C=O)[nH]n1 + methanol (CO) ⇌ COC(O)c1cc(C#N)n[nH]1", "type": "addition of methanol to the carbonyl group", "delta_h_kcal_per_mol": -10.5, "gibbs_energy_of_reaction_kcal_per_mol": 2.0}
{"reaction": "N#Cc1cc(CN)[nH]n1 + chlorine (ClCl) ⇌ N#Cc1cc(C(N)Cl)[nH]n1 + hydrogen chloride (Cl)", "type": "chlorination of a saturated carbon", "delta_h_kcal_per_mol": -32.2, "gibbs_energy_of_reaction_kcal_per_mol": -31.4}
{"reaction": "N#Cc1cc(CN)[nH]n1 + water (O) ⇌ NCc1cc(C(N)=O)n[nH]1", "type": "addition of water to the C≡N bond", "delta_h_kcal_per_mol": -22.0, "gibbs_energy_of_reaction_kcal_per_mol": -11.1}
{"reaction": "N#Cc1cc(Cl)n[nH]1 + nitric acid (O[N+](=O)[O-]) ⇌ N#Cc1[nH]nc(Cl)c1[N+](=O)[O-] + water (O)", "type": "nitration of the aromatic ring with nitric acid", "delta_h_kcal_per_mol": -19.1, "gibbs_energy_of_reaction_kcal_per_mol": -17.7}
{"reaction": "N#Cc1cc(Cl)n[nH]1 + methane (C) ⇌ hydrogen cyanide (C#N) + Cc1cc(Cl)n[nH]1", "type": "exchange of groups with methane", "delta_h_kcal_per_mol": 3.6, "gibbs_energy_of_reaction_kcal_per_mol": 2.5}
{"reaction": "N#Cc1cc(F)[nH]n1 + water (O) ⇌ NC(=O)c1cc(F)[nH]n1", "type": "addition of water to the C≡N bond", "delta_h_kcal_per_mol": -23.2, "gibbs_energy_of_reaction_kcal_per_mol": -12.2}
{"reaction": "N#Cc1cc(S)n[nH]1 + methane (C) ⇌ hydrogen cyanide (C#N) + Cc1cc(S)n[nH]1", "type": "exchange of groups with methane", "delta_h_kcal_per_mol": 4.4, "gibbs_energy_of_reaction_kcal_per_mol": 3.3}
{"reaction": "N#Cc1cc(S)n[nH]1 + nitric acid (O[N+](=O)[O-]) ⇌ N#Cc1[nH]nc(S)c1[N+](=O)[O-] + water (O)", "type": "nitration of the aromatic ring with nitric acid", "delta_h_kcal_per_mol": -22.9, "gibbs_energy_of_reaction_kcal_per_mol": -21.1}
{"reaction": "NC(=O)c1cc(-c2ccccc2)n[nH]1 + methane (C) ⇌ Cc1cc(-c2ccccc2)n[nH]1 + formamide (NC=O)", "type": "exchange of groups with methane", "delta_h_kcal_per_mol": 9.2, "gibbs_energy_of_reaction_kcal_per_mol": 6.9}
{"reaction": "NC(=O)c1cc(-c2ccccc2)n[nH]1 + chlorine (ClCl) ⇌ NC(=O)c1cc(-c2ccccc2Cl)n[nH]1 + hydrogen chloride (Cl)", "type": "chlorination of the aromatic ring", "delta_h_kcal_per_mol": -27.9, "gibbs_energy_of_reaction_kcal_per_mol": -26.8}